Electron affinities of radicals, computed (isolated molecules, 298.15 K, from a machine-learned potential, ±0.02 eV):

radical	anion	electron affinity (eV)
CP(C)N[C](C(=O)O)c1cccs1	CP(C)N[C-](C(=O)O)c1cccs1	1.919
O=C(O)C1=CC=C(c2cccs2)[N]1	O=C(O)c1ccc(-c2cccs2)[n-]1	3.075
[O]C(=O)c1ccc(-c2cccs2)[nH]1	O=C([O-])c1ccc(-c2cccs2)[nH]1	3.773